A relaxed molecule: computed positions (bohr); atoms in no particular order

atom x y z
H1 -2.137 -4.283 -2.184
C2 -1.079 -5.654 1.393
H3 -2.279 6.482 1.952
H4 -4.662 4.278 1.072
H5 -2.335 3.692 -3.314
H6 3.060 5.337 -2.009
H7 0.870 -0.828 -2.563
H8 6.851 -0.654 0.840
H9 2.872 -2.002 2.742
H10 0.984 3.215 1.438
H11 -1.845 -0.452 2.494
C12 5.123 -0.698 -0.248
C13 -1.526 0.140 0.548
C14 0.498 -1.543 -0.660
C15 -2.794 4.489 1.924
C16 -0.446 -4.254 -1.002
O17 -0.773 -4.936 3.526
H18 -3.310 -0.119 -0.472
C19 -0.837 2.947 0.503
O20 -2.072 -7.946 0.862
H21 -2.409 -8.739 2.469
F22 -2.968 3.678 4.412
C23 2.946 -1.439 0.773
C24 -0.662 3.938 -2.145
H25 5.230 -0.115 -2.208
H26 1.371 5.769 -5.039
H27 0.966 -5.386 -1.991
C28 1.361 5.077 -3.118

Bonds of each atom but hydrogen, with their lengths:
C2: C16 2.845, O17 2.271, O20 2.554
C12: H8 2.042, C23 2.516, H25 2.048
C13: H11 2.059, C14 2.896, H18 2.071, C19 2.891
C14: H7 2.067, C13 2.896, C16 2.891, C23 2.838
C15: H3 2.059, H4 2.064, C19 2.868, F22 2.623
C16: H1 2.063, C2 2.845, C14 2.891, H27 2.062
O17: C2 2.271
C19: H10 2.064, C13 2.891, C15 2.868, C24 2.833
O20: C2 2.554, H21 1.823
F22: C15 2.623
C23: H9 2.049, C12 2.516, C14 2.838
C24: H5 2.056, C19 2.833, C28 2.517
C28: H6 2.046, C24 2.517, H26 2.042

Double bonds: C2=O17, C12=C23, C24=C28

C19 [C@@H]: H10, C15, C13 clockwise seen from C24
C14 [C@@H]: H7, C23, C16 clockwise seen from C13

SMILES: C=C[C@@H](CF)C[C@@H](C=C)CC(=O)O

Atoms in the order of the SMILES: C28, C24, C19, C15, F22, C13, C14, C23, C12, C16, C2, O17, O20